**Vibrations of CSc1ccc(NN)cc1C[C@H]1CS[C@H](Cl)CC[C@@H]1SC, C15H23ClN2S3 (computed, isolated molecules, harmonic)**

Harmonic vibrations (cm^-1): 19, 37, 50, 58, 63, 74, 82, 94, 118, 122, 128, 144, 150, 171, 186, 208, 224, 240, 247, 278, 286, 305, 330, 336, 354, 367, 386, 408, 434, 447, 496, 514, 519, 539, 591, 605, 642, 678, 691, 693, 721, 730, 739, 743, 765, 781, 822, 848, 880, 886, 917, 919, 938, 949, 961, 976, 976, 986, 990, 994, 1026, 1043, 1075, 1098, 1111, 1130, 1136, 1155, 1172, 1199, 1201, 1203, 1233, 1248, 1255, 1262, 1290, 1299, 1312, 1317, 1326, 1340, 1352, 1358, 1358, 1378, 1380, 1388, 1399, 1439, 1465, 1470, 1474, 1475, 1483, 1490, 1494, 1500, 1505, 1526, 1620, 1649, 1688, 2994, 3020, 3027, 3038, 3046, 3049, 3054, 3069, 3080, 3090, 3104, 3105, 3118, 3122, 3138, 3142, 3144, 3166, 3187, 3198, 3475, 3543, 3597
Zero-point energy: 228.2 kcal/mol
Entropy at 298.15 K (vibrations below 60 cm^-1 counted as 60): 676.1 J/(mol K)
Rotational constants (GHz): 0.265, 0.156, 0.116